Calculated heats of reaction (gas phase, 298.15 K, ±2 kJ/mol)

reaction: heat of reaction (kJ/mol); Gibbs energy of reaction (kJ/mol)
- CN=NCCCO -> C=CCN=NC + water, O: 45; -6
- CN=NCCCO + methane, C -> CCN=NC + ethanol, CCO: 16; 3
- CP(C)CN=C=O + chlorine, ClCl -> CP(CCl)CN=C=O + hydrogen chloride, Cl: -108; -106
- CP(C)CN=C=O + chlorine, ClCl -> CP(C)C(Cl)N=C=O + hydrogen chloride, Cl: -120; -117